# Enthalpies of homolysis (calculated, isolated molecules, 298.15 K, machine-learned potential, ±0.02 eV)

## C=CC(S)OCC=CC

bond	radicals formed	enthalpy of homolysis (eV)
C-C	vinyl radical, [CH]=C + CC=CCO[CH]S	4.134
C-S	C=C[CH]OCC=CC + sulfanyl radical, [SH]	2.499
C-O	C=C[CH]S + CC=CC[O]	3.028
C-O	C=CC([O])S + [CH2]C=CC	2.994
C-C	[CH2]OC(S)C=C + [CH]=CC	4.276
C-C	[CH]=CCOC(S)C=C + methyl radical, [CH3]	4.436
C-H	[CH]=CC(S)OCC=CC + hydrogen atom, [H]	4.856
C-H	C=[C]C(S)OCC=CC + hydrogen atom, [H]	4.758
C-H	C=C[C](S)OCC=CC + hydrogen atom, [H]	3.547
S-H	C=CC([S])OCC=CC + hydrogen atom, [H]	3.811
C-H	C=CC(S)O[CH]C=CC + hydrogen atom, [H]	3.559
C-H	C=CC(S)OC[C]=CC + hydrogen atom, [H]	4.745
C-H	C=CC(S)OCC=[C]C + hydrogen atom, [H]	4.707
C-H	[CH2]C=CCOC(S)C=C + hydrogen atom, [H]	3.783

## C=CCOC(C=C)C=C

bond	radicals formed	enthalpy of homolysis (eV)
C-C	vinyl radical, [CH]=C + [CH2]OC(C=C)C=C	4.221
C-O	allyl radical, [CH2]C=C + C=CC([O])C=C	3.137
C-O	C=CC[O] + C=C[CH]C=C	2.695
C-C	C=C[CH]OCC=C + vinyl radical, [CH]=C	3.557
C-H	[CH]=CCOC(C=C)C=C + hydrogen atom, [H]	4.851
C-H	C=[C]COC(C=C)C=C + hydrogen atom, [H]	4.716
C-H	C=C[CH]OC(C=C)C=C + hydrogen atom, [H]	3.506
C-H	C=CCO[C](C=C)C=C + hydrogen atom, [H]	3.218
C-H	C=[C]C(C=C)OCC=C + hydrogen atom, [H]	4.763
C-H	[CH]=CC(C=C)OCC=C + hydrogen atom, [H]	4.826